Reaction thermochemistry, computed (gas phase, 298.15 K, from a machine-learned potential, ±4 kJ/mol)

reaction	ΔH (kJ/mol)	Gibbs energy of reaction (kJ/mol)
CC(=O)NC(CN)NC(=O)c1ccccc1 + water (O) ⇌ CC(=O)NC(N)CN + benzoic acid (O=C(O)c1ccccc1)	14	6
CC(=O)NC(CN)NC(=O)c1ccccc1 + nitric acid (O[N+](=O)[O-]) ⇌ CC(=O)NC(CN)NC(=O)c1ccccc1[N+](=O)[O-] + water (O)	-113	-104